Bond dissociation enthalpy by substituent, calculated (isolated molecules, 298.15 K, ±3 kJ/mol)

substituent: molecule | product | bond dissociation enthalpy (kJ/mol)
- methylsulfinyl: COCCOCOCS(C)=O | [CH2]COC + CS(=O)COC[O] | 349
- ethynyl: C#CCOCOCCOC | C#CCOC[O] + [CH2]COC | 354
- 4-fluorophenyl: COCCOCOCc1ccc(F)cc1 | [CH2]COC + [O]COCc1ccc(F)cc1 | 355
- 4-pyridyl: COCCOCOCc1ccncc1 | [CH2]COC + [O]COCc1ccncc1 | 360
- acetyl: COCCOCOCC(C)=O | [CH2]COC + CC(=O)COC[O] | 361